Vibrations (calculated, isolated molecules, harmonic)

C#C[C@H](C=C)OC(=O)CC#N, C8H7NO2:

Vibrational wavenumbers, cm⁻¹: 21, 56, 60, 86, 120, 154, 207, 239, 320, 338, 347, 404, 480, 547, 574, 610, 652, 665, 687, 752, 897, 933, 957, 966, 983, 1002, 1009, 1039, 1137, 1216, 1295, 1323, 1324, 1342, 1384, 1452, 1460, 1700, 1814, 2184, 2308, 3070, 3076, 3147, 3159, 3182, 3255, 3461
Zero-point energy: 343 kJ/mol
Entropy at 298.15 K (vibrations below 60 cm^-1 counted as 60): 449.3 J/(mol K)
Rotational constants (GHz): 1.729, 0.713, 0.559

CCc1ccc2cc(S)oc2c1, C10H10OS:

Vibrational wavenumbers, cm⁻¹: 38, 80, 131, 160, 173, 228, 246, 281, 334, 366, 404, 450, 468, 539, 615, 631, 657, 754, 762, 792, 812, 834, 840, 880, 925, 954, 960, 967, 996, 1078, 1094, 1104, 1143, 1162, 1204, 1264, 1275, 1299, 1332, 1359, 1380, 1413, 1460, 1495, 1504, 1512, 1530, 1578, 1632, 1669, 2683, 3038, 3041, 3084, 3118, 3120, 3172, 3197, 3199, 3266
Zero-point energy: 453 kJ/mol
Entropy at 298.15 K (vibrations below 60 cm^-1 counted as 60): 431.7 J/(mol K)
Rotational constants (GHz): 2.609, 0.392, 0.353

N#CC=C=CN, C4H4N2:

Vibrational wavenumbers, cm⁻¹: 85, 163, 223, 292, 346, 488, 539, 631, 680, 785, 899, 911, 1032, 1178, 1239, 1335, 1485, 1662, 2023, 2276, 3157, 3176, 3561, 3666
Zero-point energy: 190 kJ/mol
Entropy at 298.15 K (vibrations below 60 cm^-1 counted as 60): 331.8 J/(mol K)
Rotational constants (GHz): 14.504, 1.544, 1.472